Conformers (computed, gas phase, atoms numbered as in the SMILES, hydrogens last, ±0.4 kJ/mol)

O=Cc1ccccc1C1CC1:

conformer  shape                              ΔE (kJ/mol)
1          O1-C2-C3-C4 0°; C7-C8-C9-C10 107°  0.00
2          O1-C2-C3-C4 1°; C7-C8-C9-C10 143°  14.18

O=Cc1ccccc1Cc1ccccc1:

conformer  shape                                                       ΔE (kJ/mol)
1          O1-C2-C3-C4 -173°; C7-C8-C9-C10 -105°; C8-C9-C10-C11 -131°  0.00
2          O1-C2-C3-C4 -180°; C7-C8-C9-C10 0°; C8-C9-C10-C11 90°       0.04
3          O1-C2-C3-C4 -1°; C7-C8-C9-C10 -110°; C8-C9-C10-C11 36°      1.54
4          O1-C2-C3-C4 180°; C7-C8-C9-C10 86°; C8-C9-C10-C11 -86°      1.96
5          O1-C2-C3-C4 0°; C7-C8-C9-C10 79°; C8-C9-C10-C11 -117°       6.49